**Geometry (computed, isolated molecules, Å, at the energy minimum)**

24
C9H13NO
H -0.38 -3.10 -0.88
C -0.33 1.68 1.51
H 0.55 2.97 0.02
H 1.08 1.17 -1.62
C 0.40 -2.76 -1.56
H -0.96 2.46 1.94
C -0.99 0.32 1.62
N -2.21 2.32 -1.32
H 1.82 0.89 -0.05
H -0.74 -0.43 -1.04
O 2.29 -1.41 -1.07
C 0.20 -0.44 -0.48
C 1.08 -1.53 -1.05
H 0.61 1.68 2.07
H -0.64 -1.73 1.05
C -1.23 2.21 -0.72
H 1.12 -3.55 -1.73
H -1.97 0.35 1.13
C 0.87 0.93 -0.58
H -0.09 -2.52 -2.51
C -0.13 -0.77 0.99
C 0.01 2.03 0.06
H 0.81 -0.86 1.54
H -1.18 0.08 2.67
SMILES: CC(=O)[C@H]1CCC[C@H](C#N)C1

24
C9H13NO
H 3.16 -1.13 2.37
C 0.31 0.90 0.29
H 0.12 1.19 -1.83
H -0.24 1.17 1.19
C 0.47 -0.62 0.22
H 3.06 -0.06 0.95
C -0.90 -1.29 0.11
H -1.46 -1.10 1.02
C -0.59 2.88 -0.87
C -1.67 -0.77 -1.10
H -2.65 -1.24 -1.15
H -2.42 1.02 -0.17
C -0.46 1.42 -0.93
H -1.14 -1.04 -2.02
H -0.77 -2.37 0.04
C -1.83 0.74 -1.04
C 2.73 -1.00 1.38
H -2.35 1.12 -1.92
H 1.29 1.39 0.34
N -0.71 4.02 -0.81
O 0.66 -1.49 2.43
C 1.23 -1.08 1.45
H 1.07 -0.86 -0.66
H 3.10 -1.80 0.72
SMILES: CC(=O)[C@H]1CCC[C@@H](C#N)C1